Calculated geometry (gas phase, Å, at the energy minimum):

25
C11H11NO2
H 0.61 -2.92 -2.22
H 1.77 -2.96 0.63
C -0.64 2.17 0.40
H 2.14 -0.73 -0.47
N -2.57 4.04 1.22
H -0.79 -0.59 0.37
C -0.58 3.50 -0.02
H 0.23 3.82 -0.66
H -3.42 2.50 2.29
H 2.41 -4.55 -2.60
O -0.29 -2.88 0.38
C 2.25 -4.11 -1.63
C -2.61 2.77 1.62
C 0.43 1.23 -0.06
H -1.78 0.79 1.61
C 1.17 -1.10 -0.17
C -1.56 4.38 0.41
C 1.28 -3.22 -1.42
C 0.18 -0.23 0.08
C -1.68 1.80 1.24
H -1.54 5.42 0.10
C 1.02 -2.58 -0.08
H -0.40 -3.83 0.33
H 2.91 -4.41 -0.83
O 1.47 1.67 -0.53

Structure: C=C[C@H](O)/C=C/C(=O)c1ccncc1